## Bonds broken and formed, calculated (isolated molecules, 298.15 K, bond dissociation enthalpies in kcal/mol, machine-learned potential, ±0.5 kcal/mol)

Nc1nccc(NO)n1 + C → CNO + Nc1ncccn1
Broken: N-C in Nc1nccc(NO)n1 85.8, C-H in C 104.7
Formed: N-C in CNO 69.0, C-H in Nc1ncccn1 106.4
ΔH = 190.5 - 175.4 = 15.1 kcal/mol